## Tautomeric equilibria (calculated, isolated molecules, 298.15 K, ±0.02 eV)

tautomer A	tautomer B	ΔH (A to B) (eV)	ΔG (A to B) (eV)	B at equilibrium (%)
CC#CC=C(O)OP(=O)(O)O	CC#CCC(=O)OP(=O)(O)O	-0.717	-0.719	>99
CC(O)=CC(=O)OP(=O)(O)O	CC(=O)CC(=O)OP(=O)(O)O	0.170	0.116	1
C=C(O)C=C(O)OP(=O)(O)O	CC(=O)CC(=O)OP(=O)(O)O	-1.143	-1.185	>99
C=C(O)CC(=O)OP(=O)(O)O	CC(=O)CC(=O)OP(=O)(O)O	-0.465	-0.507	>99
C=C(O)NC=C(O)OP(=O)(O)O	CC(=O)NCC(=O)OP(=O)(O)O	-2.030	-1.997	>99
CC(O)=NCC(=O)OP(=O)(O)O	CC(=O)NCC(=O)OP(=O)(O)O	-0.608	-0.583	>99
CC(O)=NC=C(O)OP(=O)(O)O	CC(=O)NCC(=O)OP(=O)(O)O	-1.321	-1.278	>99
CC(=O)NC=C(O)OP(=O)(O)O	CC(=O)NCC(=O)OP(=O)(O)O	-0.622	-0.640	>99
C=C(O)OP(=O)(O)O	acetyl phosphate, CC(=O)OP(=O)(O)O	-1.042	-1.054	>99
CC=C(O)OP(=O)(O)O	CCC(=O)OP(=O)(O)O	-0.968	-0.954	>99
CN(C)C=C(O)OP(=O)(O)O	CN(C)CC(=O)OP(=O)(O)O	-0.779	-0.771	>99